Calculated vibrations of C#C[C@@H]1COCC[C@@H]([C@@H](NN)C(=O)c2cnoc2)C1, C13H17N3O3 (isolated molecules, harmonic)

Frequencies (harmonic, cm-1): 29, 37, 50, 68, 100, 105, 122, 132, 146, 193, 201, 208, 240, 258, 280, 316, 329, 353, 362, 389, 442, 494, 516, 552, 553, 585, 614, 650, 656, 662, 699, 748, 775, 809, 830, 850, 861, 874, 897, 912, 919, 924, 929, 946, 957, 1001, 1014, 1052, 1060, 1069, 1109, 1119, 1125, 1165, 1172, 1194, 1203, 1222, 1227, 1249, 1275, 1282, 1298, 1303, 1324, 1328, 1337, 1361, 1370, 1376, 1399, 1406, 1419, 1425, 1430, 1494, 1496, 1498, 1499, 1520, 1522, 1630, 1662, 1728, 2166, 2997, 3013, 3028, 3033, 3038, 3051, 3066, 3080, 3082, 3094, 3106, 3263, 3266, 3449, 3462, 3472, 3584
Zero-point energy: 8.070 eV
Entropy at 298.15 K (vibrations below 60 cm^-1 counted as 60): 566.6 J/(mol K)
Rotational constants (GHz): 0.481, 0.328, 0.241